Calculated bond strengths (gas phase, 298.15 K, from a machine-learned potential, ±2 kJ/mol)

S=C(Cc1ccc(Cl)cc1)OCCl

bond	radicals formed	bond dissociation enthalpy (kJ/mol)
C-H	S=C(Cc1c[c]c(Cl)cc1)OCCl + [H]	479
C-H	S=C(Cc1[c]cc(Cl)cc1)OCCl + [H]	474
C-H	S=C(Cc1ccc(Cl)cc1)O[CH]Cl + [H]	410
C-Cl	S=C(Cc1cc[c]cc1)OCCl + [Cl]	406
C-O	S=[C]Cc1ccc(Cl)cc1 + [O]CCl	385
C-C	[CH2]C(=S)OCCl + Clc1cc[c]cc1	382
C-Cl	[CH2]OC(=S)Cc1ccc(Cl)cc1 + [Cl]	341
C-H	S=C([CH]c1ccc(Cl)cc1)OCCl + [H]	337
C-C	S=[C]OCCl + [CH2]c1ccc(Cl)cc1	327
C-O	[O]C(=S)Cc1ccc(Cl)cc1 + [CH2]Cl	255

S=C(Cc1ccc(Cl)cc1)OCc1ccco1

bond	radicals formed	bond dissociation enthalpy (kJ/mol)
C-H	S=C(Cc1ccc(Cl)cc1)OCc1[c]cco1 + [H]	503
C-H	S=C(Cc1ccc(Cl)cc1)OCc1c[c]co1 + [H]	503
C-H	S=C(Cc1ccc(Cl)cc1)OCc1cc[c]o1 + [H]	501
C-H	S=C(Cc1c[c]c(Cl)cc1)OCc1ccco1 + [H]	478
C-H	S=C(Cc1[c]cc(Cl)cc1)OCc1ccco1 + [H]	474
C-C	[CH2]OC(=S)Cc1ccc(Cl)cc1 + [c]1ccco1	464
C-O	S=[C]Cc1ccc(Cl)cc1 + [O]Cc1ccco1	409
C-Cl	S=C(Cc1cc[c]cc1)OCc1ccco1 + [Cl]	407
C-C	[CH2]C(=S)OCc1ccco1 + Clc1cc[c]cc1	392
C-H	S=C(Cc1ccc(Cl)cc1)O[CH]c1ccco1 + [H]	363
C-H	S=C([CH]c1ccc(Cl)cc1)OCc1ccco1 + [H]	342
C-C	S=[C]OCc1ccco1 + [CH2]c1ccc(Cl)cc1	323
C-O	[O]C(=S)Cc1ccc(Cl)cc1 + [CH2]c1ccco1	205

C#CCC(C)CC#C

bond	radicals formed	bond dissociation enthalpy (kJ/mol)
C-H	[C]#CCC(C)CC#C + [H]	557
C-C	[C]#C + C#CCC([CH2])C	527
C-H	C#CCC([CH2])CC#C + [H]	428
C-H	C#CC[C](C)CC#C + [H]	415
C-C	C#CC[CH]CC#C + [CH3]	384
C-H	C#C[CH]C(C)CC#C + [H]	377
C-C	C#C[CH2] + C#CC[CH]C	331

C#CCC(C)CC#N

bond	radicals formed	bond dissociation enthalpy (kJ/mol)
C-H	[C]#CCC(C)CC#N + [H]	558
C-C	[C]#C + [CH2]C(C)CC#N	528
C-C	C#CCC([CH2])C + [C]#N	511
C-H	C#CCC([CH2])CC#N + [H]	429
C-H	C#CC[C](C)CC#N + [H]	416
C-H	C#CCC(C)[CH]C#N + [H]	394
C-C	C#CC[CH]CC#N + [CH3]	385
C-H	C#C[CH]C(C)CC#N + [H]	379
C-C	C#CC[CH]C + [CH2]C#N	351
C-C	C#C[CH2] + C[CH]CC#N	333

C#CCC(C)CC(=O)O

bond	radicals formed	bond dissociation enthalpy (kJ/mol)
C-H	[C]#CCC(C)CC(=O)O + [H]	557
C-C	[C]#C + [CH2]C(C)CC(=O)O	529
O-H	C#CCC(C)CC([O])=O + [H]	460
C-O	C#CCC(C)C[C]=O + [OH]	459
C-H	C#CCC([CH2])CC(=O)O + [H]	428
C-H	C#CC[C](C)CC(=O)O + [H]	411
C-H	C#CCC(C)[CH]C(=O)O + [H]	398
C-C	C#CCC([CH2])C + O=[C]O	393
C-C	C#CC[CH]CC(=O)O + [CH3]	379
C-H	C#C[CH]C(C)CC(=O)O + [H]	377
C-C	C#CC[CH]C + [CH2]C(=O)O	362
C-C	C#C[CH2] + C[CH]CC(=O)O	328

C#CCC(C)CC(=O)OC

bond	radicals formed	bond dissociation enthalpy (kJ/mol)
C-H	[C]#CCC(C)CC(=O)OC + [H]	556
C-C	[C]#C + [CH2]C(C)CC(=O)OC	528
C-H	C#CCC([CH2])CC(=O)OC + [H]	428
C-O	C#CCC(C)C[C]=O + C[O]	421
C-H	C#CCC(C)CC(=O)O[CH2] + [H]	416
C-H	C#CC[C](C)CC(=O)OC + [H]	414
C-H	C#CCC(C)[CH]C(=O)OC + [H]	398
C-C	C#CCC([CH2])C + CO[C]=O	396
C-C	C#CC[CH]CC(=O)OC + [CH3]	379
C-H	C#C[CH]C(C)CC(=O)OC + [H]	377
C-O	C#CCC(C)CC([O])=O + [CH3]	368
C-C	C#CC[CH]C + [CH2]C(=O)OC	362
C-C	C#C[CH2] + C[CH]CC(=O)OC	329

C#CCC(C)CC(C)=O

bond	radicals formed	bond dissociation enthalpy (kJ/mol)
C-H	[C]#CCC(C)CC(C)=O + [H]	556
C-C	[C]#C + [CH2]C(C)CC(C)=O	529
C-H	C#CCC([CH2])CC(C)=O + [H]	429
C-H	C#CC[C](C)CC(C)=O + [H]	409
C-H	C#CCC(C)CC([CH2])=O + [H]	405
C-H	C#CCC(C)[CH]C(C)=O + [H]	389
C-C	C#CC[CH]CC(C)=O + [CH3]	378
C-H	C#C[CH]C(C)CC(C)=O + [H]	377
C-C	C#CCC(C)C[C]=O + [CH3]	355
C-C	C#CCC([CH2])C + C[C]=O	355
C-C	C#CC[CH]C + [CH2]C(C)=O	354
C-C	C#C[CH2] + C[CH]CC(C)=O	329

C#CCC(C)CC(C)C

bond	radicals formed	bond dissociation enthalpy (kJ/mol)
C-H	[C]#CCC(C)CC(C)C + [H]	556
C-C	[C]#C + [CH2]C(C)CC(C)C	527
C-H	C#CCC([CH2])CC(C)C + [H]	427
C-H	C#CCC(C)CC([CH2])C + [H]	425
C-H	C#CCC(C)[CH]C(C)C + [H]	416
C-H	C#CC[C](C)CC(C)C + [H]	407
C-H	C#CCC(C)C[C](C)C + [H]	402
C-C	C#CC[CH]CC(C)C + [CH3]	374
C-H	C#C[CH]C(C)CC(C)C + [H]	372
C-C	C#CC[CH]C + [CH2]C(C)C	371
C-C	C#CCC(C)C[CH]C + [CH3]	367
C-C	C#CCC([CH2])C + C[CH]C	365
C-C	C#C[CH2] + C[CH]CC(C)C	323